## Computed bonds broken and formed (isolated molecules, 298.15 K, bond dissociation enthalpies in kcal/mol, ±0.5 kcal/mol)

CC1CCCC1Br + chloromethane (CCl) -> bromomethane (CBr) + CC1CCCC1Cl
Broken: Br-C in CC1CCCC1Br 69.7, C-Cl in chloromethane (CCl) 83.6
Formed: Br-C in bromomethane (CBr) 70.2, C-Cl in CC1CCCC1Cl 83.6
ΔH = 153.3 - 153.8 = -0.5 kcal/mol